## Conformers (calculated, isolated molecules, atoms numbered as in the SMILES, hydrogens last, from a machine-learned potential, ±0.004 eV)

### CC(=O)CNc1cccc(Br)c1

conformer	shape	ΔE (eV)
1	C1-C2-C4-N5 169°; C2-C4-N5-C6 161°; C4-N5-C6-C7 -163°	0.000
2	C1-C2-C4-N5 172°; C2-C4-N5-C6 164°; C4-N5-C6-C7 -166°	0.003
3	C1-C2-C4-N5 170°; C2-C4-N5-C6 160°; C4-N5-C6-C7 19°	0.013
4	C1-C2-C4-N5 28°; C2-C4-N5-C6 78°; C4-N5-C6-C7 -16°	0.079
5	C1-C2-C4-N5 27°; C2-C4-N5-C6 79°; C4-N5-C6-C7 166°	0.087

### CC(=O)CNc1cccc(C#N)c1

conformer	shape	ΔE (eV)
1	C1-C2-C4-N5 171°; C2-C4-N5-C6 160°; C4-N5-C6-C7 -163°	0.000
2	C1-C2-C4-N5 171°; C2-C4-N5-C6 162°; C4-N5-C6-C7 19°	0.020
3	C1-C2-C4-N5 30°; C2-C4-N5-C6 78°; C4-N5-C6-C7 -15°	0.097

### CC(=O)CNc1cccc(C(C)=O)c1

conformer	shape	ΔE (eV)
1	C1-C2-C4-N5 171°; C2-C4-N5-C6 160°; C4-N5-C6-C7 -163°; C9-C10-C11-C12 0°	0.000
2	C1-C2-C4-N5 171°; C2-C4-N5-C6 160°; C4-N5-C6-C7 21°; C9-C10-C11-C12 0°	0.038
3	C1-C2-C4-N5 170°; C2-C4-N5-C6 159°; C4-N5-C6-C7 21°; C9-C10-C11-C12 -179°	0.047
4	C1-C2-C4-N5 171°; C2-C4-N5-C6 159°; C4-N5-C6-C7 -161°; C9-C10-C11-C12 179°	0.051
5	C1-C2-C4-N5 -30°; C2-C4-N5-C6 -78°; C4-N5-C6-C7 16°; C9-C10-C11-C12 -2°	0.089

### CC(=O)CNc1cccc(C(C)C)c1

conformer	shape	ΔE (eV)
1	C1-C2-C4-N5 -170°; C2-C4-N5-C6 -159°; C4-N5-C6-C7 -21°; C9-C10-C11-C12 60°	0.000
2	C1-C2-C4-N5 171°; C2-C4-N5-C6 161°; C4-N5-C6-C7 -162°; C9-C10-C11-C12 119°	0.002
3	C1-C2-C4-N5 170°; C2-C4-N5-C6 158°; C4-N5-C6-C7 22°; C9-C10-C11-C12 120°	0.003
4	C1-C2-C4-N5 29°; C2-C4-N5-C6 77°; C4-N5-C6-C7 167°; C9-C10-C11-C12 116°	0.035

### CC(=O)CNc1cccc(Cc2ccccc2)c1

conformer	shape	ΔE (eV)
1	C1-C2-C4-N5 171°; C2-C4-N5-C6 160°; C4-N5-C6-C7 -161°; C9-C10-C11-C12 136°; C10-C11-C12-C13 -63°	0.000
2	C1-C2-C4-N5 170°; C2-C4-N5-C6 158°; C4-N5-C6-C7 21°; C9-C10-C11-C12 -66°; C10-C11-C12-C13 -69°	0.027
3	C1-C2-C4-N5 170°; C2-C4-N5-C6 158°; C4-N5-C6-C7 21°; C9-C10-C11-C12 115°; C10-C11-C12-C13 115°	0.029
4	C1-C2-C4-N5 170°; C2-C4-N5-C6 161°; C4-N5-C6-C7 -161°; C9-C10-C11-C12 -57°; C10-C11-C12-C13 122°	0.031
5	C1-C2-C4-N5 170°; C2-C4-N5-C6 159°; C4-N5-C6-C7 -160°; C9-C10-C11-C12 -66°; C10-C11-C12-C13 112°	0.034

### CC(=O)CNc1cccc(F)c1

conformer	shape	ΔE (eV)
1	C1-C2-C4-N5 -170°; C2-C4-N5-C6 -162°; C4-N5-C6-C7 163°	0.000
2	C1-C2-C4-N5 174°; C2-C4-N5-C6 160°; C4-N5-C6-C7 -162°	0.003
3	C1-C2-C4-N5 28°; C2-C4-N5-C6 78°; C4-N5-C6-C7 -16°	0.077
4	C1-C2-C4-N5 33°; C2-C4-N5-C6 59°; C4-N5-C6-C7 15°	0.091